# Reaction enthalpies from bond strengths (computed, isolated molecules, 298.15 K, bond dissociation enthalpies in kcal/mol, ±0.5 kcal/mol)

C=NC(=O)CN(C)C + bromine (BrBr) → C=NBr + CN(C)CC(=O)Br: ΔH 6.2 kcal/mol
  broken: N-C in C=NC(=O)CN(C)C 71.4, Br-Br in bromine (BrBr) 46.0
  formed: N-Br in C=NBr 42.2, C-Br in CN(C)CC(=O)Br 69.0

NCc1cnc(CO)nc1 + methane (C) → CC(O)c1ncc(CN)cn1 + hydrogen ([H][H]): ΔH 8.6 kcal/mol
  broken: C-H in NCc1cnc(CO)nc1 80.1, C-H in methane (C) 104.7
  formed: C-C in CC(O)c1ncc(CN)cn1 72.1, H-H in hydrogen ([H][H]) 104.1

NC(Cc1ccccc1)C(=O)OCO + hydrogen sulfide (S) → NS + O=C(CCc1ccccc1)OCO: ΔH 11.2 kcal/mol
  broken: N-C in NC(Cc1ccccc1)C(=O)OCO 81.0, S-H in hydrogen sulfide (S) 90.9
  formed: N-S in NS 66.6, C-H in O=C(CCc1ccccc1)OCO 94.1